# Conformers (calculated, isolated molecules, atoms numbered as in the SMILES, hydrogens last, ±0.1 kcal/mol)

## FC(F)/C(=N/c1nnsn1)c1ccco1

| conformer | shape | ΔE (kcal/mol) |
| --- | --- | --- |
| 1 | F1-C2-C4-N5 120°; C4-N5-C6-N7 78°; C2-C4-C11-C12 5° | 0.00 |
| 2 | F1-C2-C4-N5 118°; C4-N5-C6-N7 80°; C2-C4-C11-C12 -171° | 1.90 |
| 3 | F1-C2-C4-N5 -5°; C4-N5-C6-N7 -69°; C2-C4-C11-C12 -13° | 2.99 |
| 4 | F1-C2-C4-N5 113°; C4-N5-C6-N7 -78°; C2-C4-C11-C12 164° | 3.17 |

## FC(F)/C(=N\c1nnsn1)c1ccco1

| conformer | shape | ΔE (kcal/mol) |
| --- | --- | --- |
| 1 | F1-C2-C4-N5 -121°; C4-N5-C6-N7 -50°; C2-C4-C11-C12 1° | 0.00 |
| 2 | F1-C2-C4-N5 121°; C4-N5-C6-N7 -48°; C2-C4-C11-C12 -179° | 0.69 |
| 3 | F1-C2-C4-N5 -167°; C4-N5-C6-N7 134°; C2-C4-C11-C12 -3° | 1.13 |
| 4 | F1-C2-C4-N5 -97°; C4-N5-C6-N7 65°; C2-C4-C11-C12 -175° | 1.20 |
| 5 | F1-C2-C4-N5 99°; C4-N5-C6-N7 -65°; C2-C4-C11-C12 4° | 2.37 |